**Computed bonds broken and formed (isolated molecules, 298.15 K, bond dissociation enthalpies in kJ/mol, machine-learned potential, ±1.8 kJ/mol)**

O=C=CC=O + S (hydrogen sulfide) → O=C=CS + C=O (formaldehyde)
Broken: C-C in O=C=CC=O 386.0, S-H in S (hydrogen sulfide) 380.5
Formed: C-S in O=C=CS 323.0, C-H in C=O (formaldehyde) 368.5
ΔH = 766.5 - 691.5 = 75.0 kJ/mol